Effects of one substituent, calculated (gas phase, 298.15 K, machine-learned potential, ±0.5 kcal/mol)

**Bond dissociation enthalpy**

substituent: molecule, product, bond dissociation enthalpy (kcal/mol)
methyl: CN1CC(S)CC1=O, CN1[CH]C(S)CC1=O + [H], 90.8
cyano: N#CN1CC(S)CC1=O, N#CN1[CH]C(S)CC1=O + [H], 94.4
methoxycarbonyl: COC(=O)N1CC(S)CC1=O, COC(=O)N1[CH]C(S)CC1=O + [H], 93.8
ethyl: CCN1CC(S)CC1=O, CCN1[CH]C(S)CC1=O + [H], 90.7
dimethylamino: CN(C)N1CC(S)CC1=O, CN(C)N1[CH]C(S)CC1=O + [H], 91.4

**Deprotonation enthalpy**

substituent: molecule, product, deprotonation enthalpy (kcal/mol)
formyl: O=CCC(=O)Nc1cccc(C2CC2)c1, O=C[CH-]C(=O)Nc1cccc(C2CC2)c1, 329.9
methylsulfonyl: CS(=O)(=O)CC(=O)Nc1cccc(C2CC2)c1, CS(=O)(=O)[CH-]C(=O)Nc1cccc(C2CC2)c1, 337.0
hydroxymethyl: O=C(CCO)Nc1cccc(C2CC2)c1, O=C([CH-]CO)Nc1cccc(C2CC2)c1, 360.6
methoxycarbonyl: COC(=O)CC(=O)Nc1cccc(C2CC2)c1, COC(=O)[CH-]C(=O)Nc1cccc(C2CC2)c1, 337.2
mercapto: O=C(CS)Nc1cccc(C2CC2)c1, O=C([CH-]S)Nc1cccc(C2CC2)c1, 354.4

**Proton affinity**

substituent: molecule, product, proton affinity (kcal/mol)
methylsulfonyl: C=CCNCS(C)(=O)=O, C=CC[NH2+]CS(C)(=O)=O, 216.1
acetoxy: C=CCNCOC(C)=O, C=CC[NH2+]COC(C)=O, 221.0
isopropyl: C=CCNCC(C)C, C=CC[NH2+]CC(C)C, 228.9
fluoro: C=CCNCF, C=CC[NH2+]CF, 209.8
mercapto: C=CCNCS, C=CC[NH2+]CS, 219.0